Vibrations of C[S@@](=O)[N@@]1C[C@H]1c1ccc([N+](=O)[O-])cc1, C9H10N2O3S, computed (gas phase, harmonic):

Frequencies (harmonic, cm-1): 28, 44, 54, 85, 129, 151, 198, 209, 220, 272, 301, 328, 372, 403, 417, 475, 484, 532, 545, 590, 635, 646, 705, 708, 754, 783, 844, 853, 871, 881, 947, 953, 981, 984, 993, 1016, 1036, 1100, 1119, 1134, 1136, 1149, 1172, 1203, 1208, 1295, 1331, 1334, 1346, 1386, 1406, 1454, 1458, 1468, 1506, 1541, 1585, 1649, 1656, 3054, 3124, 3145, 3163, 3168, 3182, 3222, 3228, 3236, 3240
Zero-point energy: 117.0 kcal/mol
Entropy at 298.15 K (vibrations below 60 cm^-1 counted as 60): 492.1 J/(mol K)
Rotational constants (GHz): 1.233, 0.281, 0.275